## Computed isomers (isolated molecules, 298.15 K)

### C9H11BO3S (±1 kJ/mol)

| isomer | ΔH relative to the lowest isomer listed (kJ/mol) |
| --- | --- |
| C=C[C@H](S/C=C/c1ccco1)B(O)O | 0 |
| C=C[C@H](S/C=C\c1ccco1)B(O)O | 0 |

### C6H10O3S (±0.8 kJ/mol)

| isomer | ΔH relative to the lowest isomer listed (kJ/mol) |
| --- | --- |
| CS(=O)(=O)[C@H]1O[C@@H]1C1CC1 | 0 |
| CS(=O)(=O)[C@H]1O[C@H]1C1CC1 | 11 |

### C4H3N7O2S (±3 kJ/mol)

| isomer | ΔH relative to the lowest isomer listed (kJ/mol) |
| --- | --- |
| O=C(Nc1nnsn1)Nc1ncno1 | 0 |
| O=S(=O)(c1nccnn1)c1nn[nH]n1 | 274 |

### C5H10O5 (±0.8 kJ/mol)

| isomer | ΔH relative to the lowest isomer listed (kJ/mol) |
| --- | --- |
| O=C(O)C[C@H](O)[C@H](O)CO | 0 |
| O=C(O)C[C@H](O)[C@@H](O)CO | 2 |

### C18H23NO3S (±4 kJ/mol)

| isomer | ΔH relative to the lowest isomer listed (kJ/mol) |
| --- | --- |
| O=C(O[C@H]1CCc2ccccc2C1)[C@@]12CCOC[C@H]1CNCS2 | 0 |
| O=C(Oc1cc2c(CCO)cccc2s1)C1CCCNCCC1 | 52 |
| COCc1ccc(OCCn2ccc(O)c2)c(SC2CCC2)c1 | 258 |
| C#C[C@H]1c2c(noc2C=O)C[C@H](C[C@H]2CCC[C@@H]2SC)C[C@H]1O | 344 |

### C6H7ClO2S (±1.9 kJ/mol)

| isomer | ΔH relative to the lowest isomer listed (kJ/mol) |
| --- | --- |
| C=C[C@H](Cl)S/C=C\C(=O)O | 0 |
| C=C[C@H](S/C=C\Cl)C(=O)O | 17 |

### C8H18N2O (±0.9 kJ/mol)

| isomer | ΔH relative to the lowest isomer listed (kJ/mol) |
| --- | --- |
| CN(C)/C=C/N(C)CCCO | 0 |
| CN(C)/C=C\N(C)CCCO | 4 |

### C8H12FNO (±2 kJ/mol)

| isomer | ΔH relative to the lowest isomer listed (kJ/mol) |
| --- | --- |
| CC(=O)N[C@H]1CCC=C[C@H]1F | 0 |
| C=C[C@H](F)C[C@H](C=C)C(N)=O | 81 |
| CC(=O)N/C=C(/CF)C1CC1 | 111 |
| O=C1C[C@H](C2CC2)CCN1F | 261 |
| C=C[C@H](CF)N/C=C/[C@@H]1CO1 | 280 |